One bond to hydrogen stretched or pressed, calculated positions (Å) and forces (eV/Å, ±0.009). Atoms in the order of the SMILES, hydrogens last

molecule,bond,relaxed length (Å),length (Å),"force on H, away from its neighbour (eV/Å)",energy above the relaxed shape (eV)
COC(=N)CCc1ccccc1,C1–H13,1.086,1.410,-4.626,1.019
C=CCN/C=C/N(C)C,C1–H10,1.082,0.995,3.894,0.155

# COC(=N)CCc1ccccc1

atom x y z Fx Fy Fz
C1 -1.716 1.954 -2.128 -1.149 3.433 1.014
O2 -1.931 1.204 -0.934 -0.053 0.340 -0.106
C3 -1.612 -0.104 -1.014 -0.004 -0.013 -0.005
N4 -1.170 -0.600 -2.095 0.006 0.015 -0.037
C5 -1.853 -0.788 0.300 -0.010 0.013 0.039
C6 -1.028 -0.173 1.440 0.011 -0.014 -0.006
C7 0.449 -0.250 1.169 -0.013 0.014 0.005
C8 1.126 0.829 0.604 0.009 0.022 -0.020
C9 2.481 0.738 0.302 0.008 0.035 -0.015
C10 3.177 -0.437 0.560 0.009 -0.008 0.001
C11 2.511 -1.519 1.126 0.002 -0.013 -0.004
C12 1.157 -1.424 1.426 -0.012 -0.030 0.009
H13 -2.123 3.270 -1.826 1.343 -4.309 -1.015
H14 -0.666 1.927 -2.408 -0.009 0.270 0.094
H15 -2.305 1.545 -2.946 -0.145 0.253 0.063
H16 -0.974 -1.586 -1.963 0.010 -0.002 -0.015
H17 -1.606 -1.844 0.191 0.001 -0.004 -0.010
H18 -2.915 -0.711 0.542 0.007 0.003 -0.012
H19 -1.328 0.865 1.573 -0.002 0.003 0.002
H20 -1.265 -0.706 2.362 -0.004 0.003 -0.002
H21 0.585 1.743 0.397 0.003 -0.007 0.005
H22 2.993 1.584 -0.135 -0.012 -0.016 0.007
H23 4.229 -0.509 0.324 -0.009 0.000 0.008
H24 3.045 -2.436 1.335 0.002 0.001 0.003
H25 0.644 -2.269 1.870 0.013 0.013 -0.004

# C=CCN/C=C/N(C)C

atom x y z Fx Fy Fz
C1 -1.312 2.073 -3.654 0.899 -2.803 -2.304
C2 -0.902 0.898 -3.179 0.036 -0.070 -0.111
C3 -0.762 0.594 -1.723 -0.019 -0.009 0.015
N4 0.606 0.221 -1.423 -0.014 0.008 -0.016
C5 0.920 -0.076 -0.087 0.029 0.006 -0.021
C6 0.030 -0.186 0.913 -0.017 0.000 0.048
N7 0.328 -0.490 2.253 -0.023 -0.004 -0.024
C8 1.714 -0.777 2.531 0.021 0.010 0.001
C9 -0.561 -1.494 2.810 0.016 0.009 0.048
H10 -1.553 2.819 -3.042 -0.946 2.922 2.394
H11 -1.402 2.250 -4.716 0.021 -0.056 -0.015
H12 -0.634 0.099 -3.861 0.000 -0.005 0.023
H13 -1.398 -0.257 -1.463 0.006 0.016 -0.006
H14 -1.107 1.450 -1.126 0.004 -0.002 0.006
H15 1.262 0.871 -1.830 0.009 -0.002 0.004
H16 1.973 -0.249 0.081 -0.009 -0.002 0.001
H17 -1.024 -0.018 0.738 0.007 -0.001 -0.004
H18 2.082 -1.658 1.983 -0.003 0.000 -0.001
H19 1.829 -0.961 3.597 0.003 -0.002 -0.004
H20 2.332 0.078 2.260 -0.011 -0.006 0.003
H21 -0.393 -2.489 2.377 0.006 -0.010 -0.007
H22 -0.411 -1.552 3.888 -0.003 -0.004 -0.020
H23 -1.595 -1.210 2.622 -0.012 0.008 -0.010